Conformers, calculated (gas phase, atoms numbered as in the SMILES, hydrogens last, machine-learned potential, ±0.1 kcal/mol)

NC[C@@H]1CC[C@@H](C=O)CC1

conformer: shape, relative energy (kcal/mol)
- 1: H11-N1-C2-C3 -69°; N1-C2-C3-C4 -62°; C5-C6-C7-O8 123°; C2 on C3 equatorial; C7 on C6 equatorial, 0.00
- 2: H11-N1-C2-C3 57°; N1-C2-C3-C4 -174°; C5-C6-C7-O8 124°; C2 on C3 equatorial; C7 on C6 equatorial, 0.23
- 3: H11-N1-C2-C3 -59°; N1-C2-C3-C4 63°; C5-C6-C7-O8 126°; C2 on C3 equatorial; C7 on C6 equatorial, 0.83
- 4: H11-N1-C2-C3 -77°; N1-C2-C3-C4 62°; C5-C6-C7-O8 -115°; C2 on C3 equatorial; C7 on C6 equatorial, 0.94
- 5: H11-N1-C2-C3 177°; N1-C2-C3-C4 -61°; C5-C6-C7-O8 -9°; C2 on C3 axial; C7 on C6 axial, 2.05

NC[C@@H]1CC[C@H](Cl)CC1

- 1: H10-N1-C2-C3 -70°; N1-C2-C3-C4 -63°; C2 on C3 equatorial; Cl7 on C6 axial, 0.00
- 2: H10-N1-C2-C3 63°; N1-C2-C3-C4 -62°; C2 on C3 equatorial; Cl7 on C6 axial, 0.10
- 3: H10-N1-C2-C3 60°; N1-C2-C3-C4 63°; C2 on C3 equatorial; Cl7 on C6 axial, 0.47
- 4: H10-N1-C2-C3 -169°; N1-C2-C3-C4 61°; C2 on C3 equatorial; Cl7 on C6 axial, 0.71
- 5: H10-N1-C2-C3 -176°; N1-C2-C3-C4 -175°; C2 on C3 axial; Cl7 on C6 equatorial, 0.94

NC[C@@H]1CC[C@@H](Cl)CC1

- 1: H10-N1-C2-C3 -173°; N1-C2-C3-C4 -174°; C2 on C3 equatorial; Cl7 on C6 equatorial, 0.00
- 2: H10-N1-C2-C3 57°; N1-C2-C3-C4 -175°; C2 on C3 equatorial; Cl7 on C6 equatorial, 0.23
- 3: H10-N1-C2-C3 165°; N1-C2-C3-C4 61°; C2 on C3 equatorial; Cl7 on C6 equatorial, 0.48
- 4: H10-N1-C2-C3 -59°; N1-C2-C3-C4 62°; C2 on C3 equatorial; Cl7 on C6 equatorial, 0.83
- 5: H10-N1-C2-C3 -67°; N1-C2-C3-C4 -66°, 5.97

O=C(O)[C@@H]1CC[C@@H](C2CC2)CC1

- 1: O1-C2-O3-H13 0°; O1-C2-C4-C5 15°; C6-C7-C8-C9 -83°; C2 on C4 equatorial; C8 on C7 equatorial, 0.00
- 2: O1-C2-O3-H13 0°; O1-C2-C4-C5 -119°; C6-C7-C8-C9 -83°; C2 on C4 equatorial; C8 on C7 equatorial, 0.59
- 3: O1-C2-O3-H13 1°; O1-C2-C4-C5 18°; C6-C7-C8-C9 155°; C2 on C4 equatorial; C8 on C7 equatorial, 1.71
- 4: O1-C2-O3-H13 0°; O1-C2-C4-C5 135°; C6-C7-C8-C9 -152°; C2 on C4 axial; C8 on C7 axial, 1.92
- 5: O1-C2-O3-H13 -180°; O1-C2-C4-C5 -117°; C6-C7-C8-C9 -154°; C2 on C4 equatorial; C8 on C7 equatorial, 5.69

O=C(O)[C@@H]1CC[C@H](CO)CC1

- 1: O1-C2-O3-H12 0°; O1-C2-C4-C5 -5°; C6-C7-C8-O9 176°; C7-C8-O9-H21 179°; C2 on C4 axial; C8 on C7 equatorial, 0.00
- 2: O1-C2-O3-H12 0°; O1-C2-C4-C5 -5°; C6-C7-C8-O9 177°; C7-C8-O9-H21 -67°; C2 on C4 axial; C8 on C7 equatorial, 0.20
- 3: O1-C2-O3-H12 -1°; O1-C2-C4-C5 -8°; C6-C7-C8-O9 60°; C7-C8-O9-H21 66°; C2 on C4 axial; C8 on C7 equatorial, 0.48
- 4: O1-C2-O3-H12 -1°; O1-C2-C4-C5 -11°; C6-C7-C8-O9 -61°; C7-C8-O9-H21 -70°; C2 on C4 axial; C8 on C7 equatorial, 0.97
- 5: O1-C2-O3-H12 -1°; O1-C2-C4-C5 105°; C6-C7-C8-O9 174°; C7-C8-O9-H21 74°; C2 on C4 equatorial; C8 on C7 axial, 1.58

O=C(O)[C@@H]1CC[C@@H](CO)CC1

- 1: O1-C2-O3-H12 -1°; O1-C2-C4-C5 110°; C6-C7-C8-O9 -61°; C7-C8-O9-H21 -178°; C2 on C4 equatorial; C8 on C7 equatorial, 0.00
- 2: O1-C2-O3-H12 -1°; O1-C2-C4-C5 108°; C6-C7-C8-O9 -59°; C7-C8-O9-H21 -66°; C2 on C4 equatorial; C8 on C7 equatorial, 0.12
- 3: O1-C2-O3-H12 1°; O1-C2-C4-C5 16°; C6-C7-C8-O9 62°; C7-C8-O9-H21 -179°; C2 on C4 equatorial; C8 on C7 equatorial, 0.26
- 4: O1-C2-O3-H12 -1°; O1-C2-C4-C5 -7°; C6-C7-C8-O9 -177°; C7-C8-O9-H21 63°; C2 on C4 axial; C8 on C7 axial, 2.05
- 5: O1-C2-O3-H12 0°; O1-C2-C4-C5 -8°; C6-C7-C8-O9 -65°; C7-C8-O9-H21 65°; C2 on C4 axial; C8 on C7 axial, 2.63